## Computed deprotonation enthalpies (isolated molecules, 298.15 K, ±2 kJ/mol)

### CC(=O)Oc1cc2cccc(C(C)C)c2[nH]1

{"ion_formed": "CC(=O)Oc1cc2cccc(C(C)C)c2[n-]1", "atom": "N", "deprotonation_enthalpy_kj_per_mol": 1408}
{"ion_formed": "[CH2-]C(=O)Oc1cc2cccc(C(C)C)c2[nH]1", "atom": "C", "deprotonation_enthalpy_kj_per_mol": 1466}

### CC(=O)ONc1nccnn1

{"ion_formed": "CC(=O)O[N-]c1nccnn1", "atom": "N", "deprotonation_enthalpy_kj_per_mol": 1409}
{"ion_formed": "[CH2-]C(=O)ONc1nccnn1", "atom": "C", "deprotonation_enthalpy_kj_per_mol": 1495}